Bond strengths (computed, isolated molecules, 298.15 K, ±0.02 eV)

COC(=O)OCCC#N

bond  radicals formed           bond dissociation enthalpy (eV)
C-C   [CH2]OC(=O)OC + [CH2]C#N  3.573
C-O   [CH3] + N#CCCOC([O])=O    3.880
C-O   COC([O])=O + [CH2]CC#N    3.892
C-H   COC(=O)OC[CH]C#N + [H]    4.098
C-H   COC(=O)O[CH]CC#N + [H]    4.342
C-H   [CH2]OC(=O)OCCC#N + [H]   4.347
C-O   CO[C]=O + N#CCC[O]        4.434
C-O   C[O] + N#CCCO[C]=O        4.500
C-C   [CH2]COC(=O)OC + [C]#N    5.229

C=CCC(C)CC=O

bond  radicals formed         bond dissociation enthalpy (eV)
C-C   [CH2]C=C + C[CH]CC=O    3.188
C-C   C=CC[CH]C + [CH2]C=O    3.548
C-C   [CH2]C(C)CC=C + [CH]=O  3.637
C-H   C=C[CH]C(C)CC=O + [H]   3.705
C-H   C=CCC(C)C[C]=O + [H]    3.848
C-C   C=CC[CH]CC=O + [CH3]    3.858
C-H   C=CCC(C)[CH]C=O + [H]   3.937
C-H   C=CC[C](C)CC=O + [H]    4.221
C-C   [CH]=C + [CH2]C(C)CC=O  4.365
C-H   [CH2]C(CC=C)CC=O + [H]  4.409
C-H   C=[C]CC(C)CC=O + [H]    4.654
C-H   [CH]=CCC(C)CC=O + [H]   4.817